Geometry (calculated, isolated molecules, Å, at the energy minimum):

O=CCCC(=O)C(F)(F)F, C5H5F3O2:

Rotational constants (GHz): 2.472, 0.818, 0.800

15
C5H5F3O2
O -0.102 -1.438 1.079
C 0.329 -0.947 0.071
C -1.646 1.282 0.756
O -2.196 0.685 -0.136
H 0.228 0.787 -1.146
H -2.234 1.823 1.517
C 0.561 0.525 -0.142
H 0.142 2.403 0.841
F -0.014 -1.576 -2.181
H 0.102 1.022 1.915
F 2.011 -1.622 -1.436
F 0.600 -3.134 -0.824
H 1.640 0.691 -0.111
C 0.732 -1.854 -1.110
C -0.151 1.353 0.907

CO[C@H]1[C@H]2CC[C@H]2CC[C@@H](OC)[C@@H]1[C@H]([C@@H]1OCCS1)N(C)C, C17H31NO3S:

Rotational constants (GHz): 0.362, 0.207, 0.189

53
C17H31NO3S
H 0.077 0.477 4.462
H -0.205 -1.716 1.041
H 0.620 2.807 -4.550
H 1.240 -1.618 3.937
H -2.380 -2.704 -1.939
H 1.567 -3.710 0.678
C 1.318 -0.759 3.269
C 0.690 -1.184 0.692
C 2.852 -0.091 1.856
H 1.524 -3.809 -1.090
C -0.418 -0.054 -1.261
H 2.085 1.870 -4.164
C 1.716 -1.142 1.819
H -1.843 3.398 1.889
C -0.674 0.916 1.112
H 0.014 -3.576 -0.176
H 0.336 -0.615 -1.808
O 1.260 -1.940 -0.380
H -0.737 1.988 2.933
C 1.079 -3.327 -0.223
C 2.659 0.009 3.387
H 2.606 0.835 1.343
C 1.024 1.990 -3.956
H -0.653 -2.470 -2.234
H -3.189 0.142 -2.080
H -1.522 1.768 -1.772
O -0.955 0.819 -3.454
H 3.825 -0.428 1.504
C 0.248 0.707 -4.191
H 2.599 1.014 3.806
H 0.834 -0.155 -3.858
C 0.232 0.175 0.126
N -1.590 -0.939 -1.164
H -1.846 -1.563 -3.189
C -2.885 -0.278 -1.111
C -0.673 1.195 -2.118
C 0.073 0.091 3.440
H 2.168 -2.134 1.853
H 0.883 1.778 2.323
H -1.576 0.309 1.286
O -1.051 2.117 0.445
H -2.881 0.524 -0.378
C -1.617 -1.966 -2.194
H -2.932 2.116 1.320
S 0.787 2.323 -2.190
H -3.636 -1.010 -0.812
H 1.113 0.797 -0.046
H 3.409 -0.553 3.941
H -2.522 3.481 0.258
C -2.138 2.807 1.020
C -0.068 1.262 2.471
H -0.031 0.570 -5.233
H -0.816 -0.542 3.358

CO[C@H]1[C@H]2CC[C@@H]2CC[C@H](OC)[C@@H]1[C@@H]([C@H]1OCCS1)N(C)C, C17H31NO3S:

Rotational constants (GHz): 0.407, 0.195, 0.171

53
C17H31NO3S
C 1.055 -0.635 0.960
C 1.810 -0.013 -3.007
C -0.011 2.398 2.286
H 2.878 -2.261 1.940
H -3.450 0.557 0.321
C 1.965 1.377 3.735
H -3.098 -3.357 -3.614
C 0.373 0.199 -0.138
H 1.118 0.948 -0.420
C -0.890 0.958 0.303
H 2.217 -0.860 4.059
C -3.217 -1.601 -2.336
H 2.287 -2.939 0.410
H -1.573 2.904 0.902
H 1.246 1.410 4.554
H 0.183 3.441 2.552
H 0.221 2.008 -2.217
S -1.013 -2.983 -2.485
H -3.676 -2.218 -1.557
H -3.473 -0.276 1.893
H -2.261 -1.913 -4.248
C -0.211 1.233 -2.869
H -1.281 1.181 -2.699
C 2.257 -0.078 3.303
O 2.375 -0.872 0.473
H 2.384 0.629 -2.322
H 3.901 -2.195 0.491
H 0.145 -0.193 2.838
H 0.015 2.878 0.184
H -3.086 1.451 1.818
H 3.202 -0.132 2.765
C 1.073 0.049 2.318
H -1.295 -1.900 -0.352
H 2.238 -1.013 -2.977
C -2.513 -2.479 -3.354
O -1.625 0.111 1.183
H 0.963 -1.459 -1.305
O -2.227 -0.756 -1.781
C 1.252 1.578 2.381
H -0.727 2.012 3.018
H -0.041 1.545 -3.900
H -3.969 -0.955 -2.783
C -0.631 2.352 0.893
H 2.810 2.020 3.971
H 0.541 -1.600 1.050
H -1.505 1.115 -0.586
C 2.879 -2.132 0.855
C 0.176 -0.706 -1.384
C -1.118 -1.518 -1.360
N 0.395 -0.075 -2.684
H 1.985 1.894 1.632
C -2.977 0.492 1.305
H 1.925 0.382 -4.016

CO[C@H]1[C@H]2CC[C@@H]2CC[C@@H](OC)[C@H]1[C@@H]([C@@H]1OCCS1)N(C)C, C17H31NO3S:

Rotational constants (GHz): 0.400, 0.204, 0.166

53
C17H31NO3S
H -2.419 -1.630 -0.236
S -1.664 2.759 -0.113
O 0.811 3.460 -0.554
H -0.747 -0.584 -3.565
H 0.486 5.180 -1.630
C -1.400 4.246 -1.098
H 0.299 3.353 2.117
H -2.684 -4.202 -0.797
H 0.090 5.257 0.101
C 0.333 -1.049 1.372
H -1.617 -1.655 2.001
H -1.350 0.224 -1.439
H -0.499 1.829 2.519
C -0.724 -0.558 -0.992
C 2.408 -2.059 1.784
H -2.102 5.020 -0.800
C -2.015 -2.601 -2.133
C -0.267 -0.035 0.388
C -0.634 -2.121 1.900
C 0.699 1.167 0.221
C 0.033 2.282 -0.605
H 2.687 -1.245 2.462
H -0.048 1.955 -1.645
H 0.108 -4.046 1.264
H -1.636 -3.941 1.390
H 0.351 0.767 -3.229
H -3.011 -2.396 -2.524
C -1.785 -3.905 -1.340
H -1.388 -4.765 -1.876
H 0.964 2.305 3.385
H 2.662 3.152 0.997
H 1.003 -0.791 -3.764
H 1.523 0.800 -0.393
C -0.832 -3.109 -0.423
H 3.236 1.498 0.719
C 0.232 -0.319 -3.159
C 0.041 4.637 -0.795
H 3.295 -2.416 1.267
H -1.184 0.320 0.875
H 0.635 -0.443 2.232
H 1.989 -2.880 2.374
O 0.403 -0.778 -1.836
C -1.552 -1.825 -0.876
O 1.508 -1.602 0.802
C -0.746 -3.396 1.063
H 3.094 2.111 2.367
H 0.164 -3.087 -0.864
C 0.473 2.310 2.410
H -0.333 -2.394 2.913
C 2.636 2.126 1.377
H -1.540 4.018 -2.154
H -1.283 -2.520 -2.933
N 1.299 1.576 1.477

CO[C@H]1[C@H](O)CCCN1C=O, C7H13NO3:

Rotational constants (GHz): 1.421, 0.981, 0.881

24
C7H13NO3
H -0.187 -1.151 3.002
O -1.365 -0.452 -1.029
H 1.127 2.807 -0.159
C -0.901 0.125 0.167
H 0.930 -2.563 1.328
H 2.728 -1.342 0.051
C -0.555 -1.031 1.095
H -2.725 1.059 -1.440
H -1.417 -1.702 1.103
H 0.450 -2.254 -0.336
H 2.257 1.062 -0.567
C 0.685 -1.773 0.615
H -1.156 1.220 -2.249
O -0.362 -0.447 2.375
C 1.859 -0.814 0.444
H 2.131 -0.387 1.409
N 0.256 0.960 -0.058
H -1.661 0.760 0.623
C 0.163 2.313 0.035
H -2.292 -0.042 -2.774
C 1.474 0.307 -0.507
C -1.913 0.507 -1.917
H 1.318 -0.097 -1.511
O -0.844 2.936 0.302

CC(=O)OCOC(=O)CC=[N+]=[N-], C6H8N2O4:

Rotational constants (GHz): 1.731, 0.416, 0.379

20
C6H8N2O4
C 0.890 -1.631 0.176
O 0.923 0.549 1.690
H -2.063 0.802 0.847
C -0.141 0.092 1.384
C 0.762 -1.338 -2.146
H -1.096 1.935 3.596
C -1.434 1.895 2.576
H 0.853 -0.859 -4.210
C 1.304 -0.528 -3.281
C -1.498 0.646 1.766
O 1.354 -0.967 -0.977
N -1.684 4.037 1.444
H 0.634 -2.659 -0.051
H 2.385 -0.635 -3.323
O -0.071 -2.198 -2.221
N -1.547 3.040 1.976
H 1.675 -1.531 0.915
H -2.027 -0.139 2.309
O -0.304 -1.032 0.641
H 1.084 0.524 -3.110